# Isomers (computed, isolated molecules, 298.15 K)

## C11H10FNO3 (±1.1 kJ/mol)

isomer: relative enthalpy (kJ/mol)
O=C[C@@H](/C=C\c1ccc([N+](=O)[O-])cc1)CF: 5.2
O=C[C@@H](/C=C/c1ccc([N+](=O)[O-])cc1)CF: 0.0

## C9H10O2S (±2 kJ/mol)

C[S@@](=O)c1ccc([C@@H]2CO2)cc1: 245.7
C=Cc1ccc(S(C)(=O)=O)cc1: 131.6
CC(=O)c1ccc([S@@](C)=O)cc1: 121.6
CSc1ccc(OC(C)=O)cc1: 40.6
CSc1ccc(CC(=O)O)cc1: 0.0